## Bond lengths and angles (calculated, gas phase, atoms numbered as in the SMILES, hydrogens last)

### C=CO[C@@H](/C=C/C(C)=O)C(=O)OC

| bond | length (Å) |
| --- | --- |
| C1=C2 | 1.333 |
| C2-O3 | 1.359 |
| O3-C4 | 1.411 |
| C4-C5 | 1.495 |
| C5=C6 | 1.333 |
| C6-C7 | 1.492 |
| C7-C8 | 1.504 |
| C7=O9 | 1.213 |
| C4-C10 | 1.530 |
| C10=O11 | 1.204 |
| C10-O12 | 1.330 |
| O12-C13 | 1.434 |
| C1-H14 | 1.079 |
| C1-H15 | 1.078 |
| C2-H16 | 1.080 |
| C4-H17 | 1.092 |
| C5-H18 | 1.083 |
| C6-H19 | 1.084 |
| C8-H20 | 1.085 |
| C8-H21 | 1.091 |
| C8-H22 | 1.091 |
| C13-H23 | 1.087 |
| C13-H24 | 1.086 |
| C13-H25 | 1.083 |

| angle | value (degrees) |
| --- | --- |
| C1-C2-O3 | 127.8 |
| C2-O3-C4 | 116.0 |
| O3-C4-C5 | 107.2 |
| O3-C4-C10 | 112.8 |
| C5-C4-C10 | 108.6 |
| C4-C5-C6 | 123.3 |
| C5-C6-C7 | 121.0 |
| C6-C7-C8 | 116.0 |
| C6-C7-O9 | 121.7 |
| C8-C7-O9 | 122.3 |
| C4-C10-O11 | 123.0 |
| C4-C10-O12 | 111.8 |
| O11-C10-O12 | 125.2 |
| C10-O12-C13 | 114.4 |

### C=CO[C@@H](/C=C\C(C)=O)C(=O)OC

| bond | length (Å) |
| --- | --- |
| C1=C2 | 1.332 |
| C2-O3 | 1.359 |
| O3-C4 | 1.412 |
| C4-C5 | 1.498 |
| C5=C6 | 1.338 |
| C6-C7 | 1.488 |
| C7-C8 | 1.506 |
| C7=O9 | 1.215 |
| C4-C10 | 1.532 |
| C10=O11 | 1.200 |
| C10-O12 | 1.335 |
| O12-C13 | 1.433 |
| C1-H14 | 1.079 |
| C1-H15 | 1.078 |
| C2-H16 | 1.080 |
| C4-H17 | 1.087 |
| C5-H18 | 1.084 |
| C6-H19 | 1.083 |
| C8-H20 | 1.085 |
| C8-H21 | 1.091 |
| C8-H22 | 1.091 |
| C13-H23 | 1.083 |
| C13-H24 | 1.087 |
| C13-H25 | 1.087 |

| angle | value (degrees) |
| --- | --- |
| C1-C2-O3 | 127.7 |
| C2-O3-C4 | 115.7 |
| O3-C4-C5 | 105.8 |
| O3-C4-C10 | 110.0 |
| C5-C4-C10 | 107.7 |
| C4-C5-C6 | 127.4 |
| C5-C6-C7 | 126.2 |
| C6-C7-C8 | 115.2 |
| C6-C7-O9 | 123.1 |
| C8-C7-O9 | 121.8 |
| C4-C10-O11 | 124.3 |
| C4-C10-O12 | 110.7 |
| O11-C10-O12 | 125.0 |
| C10-O12-C13 | 114.3 |

### C=C[C@@H]1N[C@@H]2[C@H](C(C)C)CCC[C@@]2(N(C)[C@@H]2C[C@@H]2C(=C)N)S1

| bond | length (Å) |
| --- | --- |
| C1=C2 | 1.331 |
| C2-C3 | 1.497 |
| C3-N4 | 1.448 |
| N4-C5 | 1.454 |
| C5-C6 | 1.545 |
| C6-C7 | 1.541 |
| C7-C8 | 1.528 |
| C7-C9 | 1.531 |
| C6-C10 | 1.546 |
| C10-C11 | 1.523 |
| C11-C12 | 1.542 |
| C12-C13 | 1.543 |
| C13-N14 | 1.472 |
| N14-C15 | 1.467 |
| N14-C16 | 1.447 |
| C16-C17 | 1.497 |
| C17-C18 | 1.507 |
| C18-C19 | 1.484 |
| C19=C20 | 1.342 |
| C19-N21 | 1.396 |
| C13-S22 | 1.861 |
| S22-C3 | 1.861 |
| C13-C5 | 1.556 |
| C18-C16 | 1.518 |
| C1-H23 | 1.080 |
| C1-H24 | 1.081 |
| C2-H25 | 1.085 |
| C3-H26 | 1.092 |
| N4-H27 | 1.010 |
| C5-H28 | 1.095 |
| C6-H29 | 1.097 |
| C7-H30 | 1.093 |
| C8-H31 | 1.090 |
| C8-H32 | 1.091 |
| C8-H33 | 1.086 |
| C9-H34 | 1.088 |
| C9-H35 | 1.093 |
| C9-H36 | 1.090 |
| C10-H37 | 1.089 |
| C10-H38 | 1.091 |
| C11-H39 | 1.090 |
| C11-H40 | 1.093 |
| C12-H41 | 1.088 |
| C12-H42 | 1.084 |
| C15-H43 | 1.086 |
| C15-H44 | 1.095 |
| C15-H45 | 1.088 |
| C16-H46 | 1.089 |
| C17-H47 | 1.080 |
| C17-H48 | 1.080 |
| C18-H49 | 1.080 |
| C20-H50 | 1.078 |
| C20-H51 | 1.081 |
| N21-H52 | 1.008 |
| N21-H53 | 1.013 |

| angle | value (degrees) |
| --- | --- |
| C1-C2-C3 | 126.3 |
| C2-C3-N4 | 111.0 |
| C2-C3-S22 | 114.6 |
| N4-C3-S22 | 108.3 |
| C3-N4-C5 | 106.4 |
| N4-C5-C6 | 119.1 |
| N4-C5-C13 | 111.4 |
| C6-C5-C13 | 114.7 |
| C5-C6-C7 | 120.5 |
| C5-C6-C10 | 107.3 |
| C7-C6-C10 | 110.5 |
| C6-C7-C8 | 113.8 |
| C6-C7-C9 | 109.7 |
| C8-C7-C9 | 107.6 |

### C=C[C@@H]1N[C@@H]2[C@H](C(C)C)CCC[C@@]2(N(C)[C@H]2C[C@H]2C(=C)N)S1

| bond | length (Å) |
| --- | --- |
| C1=C2 | 1.332 |
| C2-C3 | 1.488 |
| C3-N4 | 1.446 |
| N4-C5 | 1.456 |
| C5-C6 | 1.538 |
| C6-C7 | 1.541 |
| C7-C8 | 1.528 |
| C7-C9 | 1.529 |
| C6-C10 | 1.539 |
| C10-C11 | 1.525 |
| C11-C12 | 1.531 |
| C12-C13 | 1.532 |
| C13-N14 | 1.468 |
| N14-C15 | 1.459 |
| N14-C16 | 1.444 |
| C16-C17 | 1.493 |
| C17-C18 | 1.499 |
| C18-C19 | 1.484 |
| C19=C20 | 1.339 |
| C19-N21 | 1.401 |
| C13-S22 | 1.863 |
| S22-C3 | 1.880 |
| C13-C5 | 1.562 |
| C18-C16 | 1.529 |
| C1-H23 | 1.080 |
| C1-H24 | 1.082 |
| C2-H25 | 1.085 |
| C3-H26 | 1.090 |
| N4-H27 | 1.010 |
| C5-H28 | 1.096 |
| C6-H29 | 1.096 |
| C7-H30 | 1.090 |
| C8-H31 | 1.089 |
| C8-H32 | 1.093 |
| C8-H33 | 1.091 |
| C9-H34 | 1.088 |
| C9-H35 | 1.090 |
| C9-H36 | 1.092 |
| C10-H37 | 1.088 |
| C10-H38 | 1.094 |
| C11-H39 | 1.090 |
| C11-H40 | 1.092 |
| C12-H41 | 1.091 |
| C12-H42 | 1.089 |
| C15-H43 | 1.085 |
| C15-H44 | 1.086 |
| C15-H45 | 1.097 |
| C16-H46 | 1.089 |
| C17-H47 | 1.079 |
| C17-H48 | 1.079 |
| C18-H49 | 1.083 |
| C20-H50 | 1.082 |
| C20-H51 | 1.077 |
| N21-H52 | 1.008 |
| N21-H53 | 1.008 |

| angle | value (degrees) |
| --- | --- |
| C1-C2-C3 | 123.3 |
| C2-C3-N4 | 113.3 |
| C2-C3-S22 | 110.1 |
| N4-C3-S22 | 107.9 |
| C3-N4-C5 | 106.0 |
| N4-C5-C6 | 119.7 |
| N4-C5-C13 | 111.0 |
| C6-C5-C13 | 116.0 |
| C5-C6-C7 | 117.7 |
| C5-C6-C10 | 104.2 |
| C7-C6-C10 | 114.4 |
| C6-C7-C8 | 112.5 |
| C6-C7-C9 | 110.5 |
| C8-C7-C9 | 107.9 |